Enthalpies of isomers, calculated (isolated molecules, 298.15 K, machine-learned potential, ±0.2 kcal/mol)

**C8H15NOSi**

isomer                         ΔH relative to the lowest isomer listed (kcal/mol)
C[Si](C)(C)[C@@H](O)/C=C/CC#N  0.0
C[Si](C)(C)[C@@H](O)/C=C\CC#N  2.0

**C8H10OS**

isomer                  ΔH relative to the lowest isomer listed (kcal/mol)
C#C/C=C\S[C@@H](C=C)CO  0.0
C#C/C=C/S[C@@H](C=C)CO  1.4